# Isomers of C7H10BrN5O2S, calculated (isolated molecules, 298.15 K, machine-learned potential, ±1.1 kJ/mol)

isomer	ΔH relative to the lowest isomer listed (kJ/mol)
NNc1snnc1[C@@H](/C=N/O)OC1(Br)CC1	0.0
NNc1snnc1[C@@H](/C=N\O)OC1(Br)CC1	3.9